Geometry and vibrations, calculated (gas phase, Å, at the energy minimum):

CSC/C=N\CC=O, C5H9NOS

17
CSC/C=N\CC=O C5H9NOS
N 0.93 -1.23 -0.31
O 1.88 1.95 -1.32
H -0.93 1.86 0.50
C -0.71 1.32 1.42
H 1.04 -0.71 -2.31
C 0.86 -0.22 -1.34
C 1.99 0.76 -1.13
H -0.07 0.35 -1.42
H -2.21 -1.88 0.31
H 2.94 0.31 -0.80
C -1.51 -1.05 0.24
H 0.31 0.95 1.40
S -1.88 -0.02 1.69
H -0.83 2.00 2.26
H 0.04 -2.31 1.13
C -0.11 -1.57 0.34
H -1.72 -0.50 -0.67

Harmonic vibrations (cm^-1): 30, 62, 90, 98, 191, 203, 235, 301, 347, 491, 535, 581, 704, 746, 769, 870, 925, 973, 986, 1018, 1058, 1074, 1111, 1208, 1235, 1245, 1327, 1359, 1404, 1417, 1462, 1474, 1484, 1491, 1711, 1784, 2966, 3022, 3044, 3073, 3094, 3111, 3134, 3140, 3149
Zero-point energy: 85.4 kcal/mol
Entropy at 298.15 K (vibrations below 60 cm^-1 counted as 60): 410.9 J/(mol K)
Rotational constants (GHz): 2.737, 1.010, 0.800

CC(=O)NC(=O)CCC(=O)C1CCC1, C10H15NO3

29
CC(=O)NC(=O)CCC(=O)C1CCC1 C10H15NO3
H -2.93 -1.93 2.28
O -0.83 1.47 0.69
N 1.09 0.95 -2.59
H 1.36 1.92 -2.70
H -0.51 -2.19 2.84
H -2.52 0.99 2.54
O 0.85 -0.74 -1.07
C -2.23 -1.17 1.93
C 1.17 0.40 -1.33
C 0.16 -1.03 -3.79
C 0.65 0.39 -3.80
H -2.50 -0.87 0.92
C -0.06 0.84 1.39
C 1.43 0.84 1.11
H -0.13 -1.28 -4.80
H 1.82 -0.16 1.26
H 0.18 0.11 3.37
H -0.20 -1.77 1.13
H -0.68 -1.13 -3.10
C -0.73 -1.48 2.04
O 0.68 1.08 -4.79
H 1.31 2.33 -0.44
C 1.73 1.34 -0.29
C -0.51 -0.01 2.54
H 2.81 1.41 -0.45
H 0.94 -1.70 -3.42
C -2.02 0.07 2.83
H -2.23 -0.15 3.88
H 1.90 1.49 1.85

Harmonic vibrations (cm^-1): 20, 34, 43, 61, 99, 112, 129, 153, 196, 206, 245, 280, 310, 331, 393, 443, 533, 546, 564, 585, 623, 679, 688, 708, 769, 790, 841, 863, 907, 936, 939, 957, 964, 997, 1012, 1044, 1050, 1068, 1087, 1112, 1132, 1170, 1185, 1220, 1236, 1253, 1260, 1266, 1283, 1293, 1305, 1361, 1392, 1417, 1419, 1450, 1458, 1460, 1474, 1481, 1488, 1510, 1512, 1762, 1772, 1790, 3047, 3056, 3065, 3069, 3071, 3078, 3082, 3100, 3112, 3125, 3137, 3146, 3148, 3179, 3602
Zero-point energy: 152.5 kcal/mol
Entropy at 298.15 K (vibrations below 60 cm^-1 counted as 60): 509.9 J/(mol K)
Rotational constants (GHz): 1.358, 0.345, 0.315

CC(C)[C@H]1CC[C@@H]1C[C@H]1C[C@]2(CN)CC[C@H]12, C15H27N

43
CC(C)[C@H]1CC[C@@H]1C[C@H]1C[C@]2(CN)CC[C@H]12 C15H27N
C 1.26 0.74 -1.28
H -1.26 0.02 -0.33
H -1.17 2.47 -1.24
H 2.53 2.05 -4.32
C 0.65 3.80 -0.91
H -0.34 -3.53 1.21
C 1.82 3.22 -1.75
H -2.38 -3.85 -0.19
H 2.12 3.84 -2.60
C -0.10 2.46 -1.06
C -2.12 -2.88 0.22
H 1.80 -0.24 2.55
C -0.01 -0.71 1.26
H -2.94 -3.42 2.81
H -0.22 -1.58 4.23
C 0.72 -0.35 2.57
C 0.64 1.81 -3.59
H 0.28 0.54 3.02
H 1.04 1.75 0.68
H -1.82 -1.15 2.38
H -2.22 -4.87 2.13
C -1.99 -3.88 2.52
H 2.31 0.52 -1.08
C -0.63 0.42 0.47
H 0.78 -0.15 -1.69
H 0.88 4.11 0.11
H 0.26 2.75 -4.00
H 2.13 0.50 -4.06
H 2.71 2.97 -1.17
H -3.05 -2.35 0.44
H -0.16 1.08 -3.71
C -1.28 -3.03 1.48
H 0.66 -1.30 0.61
H -1.59 -2.31 -0.55
H -1.39 -4.00 3.42
C 0.14 -1.64 3.20
H 0.15 4.61 -1.42
C 0.41 1.34 -0.12
C -0.91 -1.68 2.07
H 0.83 -2.48 3.11
N 1.77 1.39 -4.41
C 0.95 1.99 -2.13
H -1.29 0.99 1.13

Harmonic vibrations (cm^-1): 22, 37, 53, 67, 79, 116, 123, 155, 161, 204, 234, 237, 246, 252, 279, 304, 330, 349, 361, 393, 418, 453, 484, 521, 615, 628, 662, 745, 789, 805, 822, 858, 868, 883, 895, 899, 903, 926, 932, 942, 957, 961, 969, 978, 989, 1006, 1020, 1039, 1059, 1080, 1092, 1094, 1109, 1125, 1131, 1150, 1157, 1178, 1195, 1209, 1220, 1222, 1231, 1241, 1247, 1253, 1257, 1263, 1268, 1271, 1286, 1294, 1310, 1322, 1327, 1341, 1358, 1373, 1382, 1392, 1396, 1402, 1410, 1419, 1475, 1479, 1484, 1490, 1492, 1493, 1498, 1502, 1506, 1511, 1516, 1662, 2996, 3003, 3009, 3017, 3020, 3023, 3026, 3026, 3029, 3047, 3047, 3050, 3051, 3055, 3069, 3081, 3086, 3095, 3097, 3099, 3106, 3107, 3108, 3116, 3119, 3488, 3573
Zero-point energy: 248.3 kcal/mol
Entropy at 298.15 K (vibrations below 60 cm^-1 counted as 60): 558.3 J/(mol K)
Rotational constants (GHz): 1.006, 0.227, 0.204

CO[C@]1(CCO)C[C@@H](Cc2snc(Cl)c2N(C)C)[C@@H](F)C1, C14H22ClFN2O2S

43
CO[C@]1(CCO)C[C@@H](Cc2snc(Cl)c2N(C)C)[C@@H](F)C1 C14H22ClFN2O2S
H 0.28 -2.32 0.26
H 1.96 1.97 4.63
C -0.58 -1.80 -0.17
H 1.41 3.09 3.37
H 2.72 2.04 1.65
O 0.06 -0.21 -5.05
H -1.84 -0.77 -5.42
H 0.35 -2.11 -2.13
H -1.90 0.88 -3.58
F -1.72 -2.49 0.28
Cl 2.80 -0.70 5.06
H 0.23 2.15 4.28
N 1.26 1.10 2.80
H 0.64 -0.15 -4.27
C -1.13 -0.84 -4.60
H -1.52 1.37 -0.84
C 0.79 -0.16 3.23
C -1.72 -0.17 -3.36
H -0.18 2.09 -3.01
C -0.86 -0.32 -2.11
H -2.54 -0.07 -0.79
S -0.60 -2.24 3.46
C -0.36 -0.73 2.72
H -1.39 -2.44 -2.04
C 1.22 2.13 3.84
N 0.74 -2.18 4.43
O 0.46 0.23 -2.31
H 1.55 1.87 -2.71
C -0.68 -0.34 0.27
H -1.34 0.93 1.86
H -2.25 -0.58 1.74
H -0.95 -1.90 -4.40
H 0.32 0.08 0.24
H 2.51 0.31 1.32
H 0.45 2.07 -1.35
C 1.35 -1.05 4.19
C -0.59 -1.77 -1.70
C 2.54 1.06 2.11
H 3.39 0.83 2.77
C -1.51 0.28 -0.85
H -2.69 -0.62 -3.15
C -1.25 -0.14 1.67
C 0.56 1.64 -2.34

Harmonic vibrations (cm^-1): 14, 24, 36, 56, 66, 70, 80, 97, 105, 152, 164, 169, 178, 196, 207, 220, 225, 241, 276, 284, 298, 306, 346, 352, 363, 375, 417, 420, 440, 482, 510, 530, 544, 555, 567, 597, 620, 675, 682, 756, 766, 799, 827, 839, 862, 873, 907, 927, 933, 954, 992, 1015, 1033, 1060, 1066, 1070, 1082, 1107, 1114, 1121, 1122, 1156, 1181, 1183, 1186, 1188, 1202, 1220, 1233, 1243, 1247, 1274, 1287, 1290, 1299, 1311, 1335, 1356, 1377, 1381, 1390, 1398, 1399, 1404, 1417, 1442, 1455, 1463, 1466, 1469, 1478, 1485, 1489, 1500, 1501, 1508, 1513, 1522, 1523, 1527, 1582, 2999, 3002, 3005, 3021, 3036, 3047, 3055, 3061, 3073, 3078, 3082, 3082, 3093, 3097, 3103, 3110, 3116, 3118, 3124, 3131, 3135, 3768
Zero-point energy: 223.6 kcal/mol
Entropy at 298.15 K (vibrations below 60 cm^-1 counted as 60): 656.3 J/(mol K)
Rotational constants (GHz): 0.511, 0.133, 0.117

C#C[C@H]1NC(=O)[C@H]1C#N, C6H4N2O

13
C#C[C@H]1NC(=O)[C@H]1C#N C6H4N2O
C -1.85 -0.00 -1.87
C 0.40 0.57 0.92
N 0.41 2.83 -0.38
O 2.75 -0.38 0.64
C 0.41 1.83 0.20
H 0.78 -2.28 -0.22
C 1.55 -0.42 0.59
C -0.55 -0.56 0.38
H -2.37 0.24 -2.77
H -1.23 -0.93 1.14
H 0.30 0.74 1.99
N 0.65 -1.38 0.22
C -1.27 -0.26 -0.85

Harmonic vibrations (cm^-1): 51, 100, 134, 191, 235, 378, 401, 431, 499, 514, 593, 668, 687, 704, 790, 800, 921, 984, 1064, 1103, 1137, 1188, 1261, 1324, 1375, 1389, 1886, 2185, 2301, 3091, 3121, 3459, 3629
Zero-point energy: 55.2 kcal/mol
Entropy at 298.15 K (vibrations below 60 cm^-1 counted as 60): 378.7 J/(mol K)
Rotational constants (GHz): 2.262, 1.617, 1.077